# Reaction enthalpies from bond strengths (calculated, gas phase, 298.15 K, bond dissociation enthalpies in kJ/mol, machine-learned potential, ±2 kJ/mol)

CCCN=CCC#N + hydrogen ([H][H]) -> hydrogen cyanide (C#N) + CC=NCCC: ΔH -21.0 kJ/mol
  broken: C-C in CCCN=CCC#N 452.6, H-H in hydrogen ([H][H]) 435.4
  formed: C-H in hydrogen cyanide (C#N) 528.3, C-H in CC=NCCC 380.7

CCCN=CCC(C)(C)C + ammonia (N) -> CCCN=CCN + isobutane (CC(C)C): ΔH 46.5 kJ/mol
  broken: C-C in CCCN=CCC(C)(C)C 315.6, N-H in ammonia (N) 448.6
  formed: C-N in CCCN=CCN 312.8, C-H in isobutane (CC(C)C) 404.9